# Enthalpies of isomers, calculated (isolated molecules, 298.15 K)

## C15H13BrO2 (±3 kJ/mol)

isomer: enthalpy above the lowest of these (kJ/mol)
O=C(OCCc1ccccc1)c1cccc(Br)c1: 0
O=C(OCBr)c1cccc(Cc2ccccc2)c1: 4

## C12H24F3NO2Si (±1.2 kJ/mol)

CN[C@H]1CC[C@H](OC(F)(F)F)[C@H]1OCC[Si](C)(C)C: 0
CN[C@H]1CC[C@@H](OC(F)(F)F)[C@@H]1OCC[Si](C)(C)C: 4
CN[C@H]1CC[C@H](OC(F)(F)F)[C@@H]1OCC[Si](C)(C)C: 5
CN[C@H]1CC[C@@H](OC(F)(F)F)[C@H]1OCC[Si](C)(C)C: 5

## C10H19NO (±2 kJ/mol)

CC(C)[C@H]1CC(=O)N(C(C)C)C1: 0
CC[C@H]1CC(=O)N(C(C)(C)C)C1: 6
CCN1CC[C@H](C(C)C)CC1=O: 15

## C12H10ClNS (±3 kJ/mol)

CSc1cccnc1-c1ccc(Cl)cc1: 0
N=C(Cc1ccc(Cl)cc1)c1cccs1: 18
Clc1ccc(/C=N/Cc2cccs2)cc1: 54
C=C[C@H](C#N)S/C=C/c1ccc(Cl)cc1: 133

## C4H8FNO (±0.7 kJ/mol)

OCCC/N=C\F: 0
OCCC/N=C/F: 2

## C17H30N2O4S (±1.4 kJ/mol)

CCO[C@H]1C[C@H]2[C@H](CN(C(=O)O[C@H]3CCCCSC3)[C@@H]2CCO)N1: 0
CCO[C@H]1C[C@H]2[C@@H](CN(C(=O)O[C@H]3CCCCSC3)[C@H]2CCO)N1: 28
CCO[C@H]1C[C@H]2[C@@H](CN(C(=O)O[C@H]3CCCCSC3)[C@@H]2CCO)N1: 40
CCO[C@H]1C[C@H]2[C@H](CCO)N(C(=O)O[C@H]3CCCCSC3)C[C@@H]2N1: 43

## C17H21N3O2 (±1.3 kJ/mol)

C[C@H](O[C@@H]1C[C@H]2C[C@H](C=O)CN[C@H]21)c1n[nH]c2ccccc12: 0
C[C@H](O[C@H]1C[C@H]2C[C@H](C=O)CN[C@@H]21)c1n[nH]c2ccccc12: 19
C[C@H](O[C@H]1C[C@@H]2C[C@H](C=O)CN[C@H]21)c1n[nH]c2ccccc12: 33
C[C@H](O[C@H]1C[C@@H]2C[C@@H](C=O)CN[C@H]21)c1n[nH]c2ccccc12: 34

## C12H18N4O4S (±4 kJ/mol)

CN[C@@H]1CC[C@](C(=O)O)(S(=O)(=O)Nc2cncnc2)CC1: 0
COC(=O)[C@]1(N(C)CNC(=O)c2ncns2)CCCCO1: 7
CC(=O)SC[C@](C)(NC(=O)n1nccn1)[C@@]1(CCO)CO1: 136
O=C(NS(=O)(=O)c1nnon1)[C@H]1CC[C@@H]2CCCC[C@H]2C1: 238
NNc1ccc(S(=O)(=O)[C@]2([N+](=O)[O-])CCCCCN2)cc1: 380